Isomers, computed (gas phase, 298.15 K)

C7H8O (±0.016 eV):

isomer: enthalpy above the lowest of these (eV)
- C=C(C)/C=C/C=C=O: 0.000
- O=C=C/C=C/C1CC1: 0.594
- O=CC=C=CC1CC1: 1.047

C16H29N4O2PS (±0.015 eV):

- CS[C@@]1(P(C)C)CC[C@@]1(N[C@@H](N)C(C)C)C(=O)[C@@H](C#N)NC(C)=O: 0.000
- CS[C@@]1(P(C)C)CC[C@@]1(N[C@H](N)C(C)C)C(=O)[C@@H](C#N)NC(C)=O: 0.123
- CS[C@@]1(P(C)C)CC[C@@]1(N[C@H](N)C(C)C)C(=O)[C@H](C#N)NC(C)=O: 0.147
- CS[C@@]1(P(C)C)CC[C@@]1(N[C@@H](N)C(C)C)C(=O)[C@H](C#N)NC(C)=O: 0.228

C14H23N3O2Si (±0.04 eV):

- C[C@@H]1C[C@H](C(=O)Nc2cccc([Si](C)(C)C)n2)NCO1: 0.000
- COC(=O)[C@@H]1CCc2cnncc2CCN1[Si](C)(C)C: 0.829

C11H10FNO2 (±0.011 eV):

- O=C1NC(=O)[C@@H](Cc2ccccc2)[C@@H]1F: 0.000
- O=C1NC(=O)[C@H](Cc2ccccc2)[C@@H]1F: 0.050